# Bonds broken and formed, calculated (isolated molecules, 298.15 K, bond dissociation enthalpies in kcal/mol, ±0.6 kcal/mol)

CC(=O)Nc1cc(C(C)=O)ccn1 + [H][H] (hydrogen) -> CC(N)=O (acetamide) + CC(=O)c1ccncc1
Broken: N-C in CC(=O)Nc1cc(C(C)=O)ccn1 111.8, H-H in [H][H] (hydrogen) 104.1
Formed: N-H in CC(N)=O (acetamide) 111.6, C-H in CC(=O)c1ccncc1 107.5
ΔH = 215.9 - 219.1 = -3.2 kcal/mol